Isomers (computed, gas phase, 298.15 K, machine-learned potential, ±1.4 kJ/mol)

**C5H10OS**

isomer: ΔH relative to the lowest isomer listed (kJ/mol)
COC/C=C\SC: 155.3
C1CCSCOC1: 84.9
CS[C@@H]1CCOC1: 84.5
CC[C@@H]1COCS1: 70.8
CCCSCC=O: 61.9
S[C@@H]1CCCCO1: 51.8
CCCC(=O)CS: 32.1
CCCSC(C)=O: 0.0

**C9H12ClF3N6O3S**

CS(=O)(=O)[C@@H]1NC[C@@H](Cl)[C@]1(/N=N/c1cc(NO)[nH]n1)C(F)(F)F: 1.7
CS(=O)(=O)[C@@H]1NC[C@@H](Cl)[C@@]1(/N=N/c1cc(NO)[nH]n1)C(F)(F)F: 0.0

**C10H10N2O3**

N/C=C/[C@@H](C=O)c1ccc([N+](=O)[O-])cc1: 12.7
N/C=C\[C@@H](C=O)c1ccc([N+](=O)[O-])cc1: 0.0

**C5H6N4O2**

Cc1nnncc1NOC=O: 235.7
C=C(C(=O)OC)c1nn[nH]n1: 77.1
NCc1cnnc(C(=O)O)n1: 0.0